Computed conformers (isolated molecules, atoms numbered as in the SMILES, hydrogens last, from a machine-learned potential, ±0.4 kJ/mol):

NS(=O)(=O)[C@H]1CCC[C@@H](/N=N/c2c(Br)cccc2C(F)F)C1:

conformer	shape	ΔE (kJ/mol)
1	H23-N1-S2-O3 1°; N1-S2-C5-C6 175°; C8-C9-N10-N11 -124°; N10-N11-C12-C13 -136°; C17-C18-C19-F20 -123°; S2 on C5 equatorial; N10 on C9 equatorial	0.00
2	H23-N1-S2-O3 4°; N1-S2-C5-C6 175°; C8-C9-N10-N11 -117°; N10-N11-C12-C13 58°; C17-C18-C19-F20 -107°; S2 on C5 equatorial; N10 on C9 equatorial	1.01
3	H23-N1-S2-O3 -129°; N1-S2-C5-C6 61°; C8-C9-N10-N11 -114°; N10-N11-C12-C13 -133°; C17-C18-C19-F20 -124°; S2 on C5 equatorial; N10 on C9 equatorial	2.52
4	H23-N1-S2-O3 -125°; N1-S2-C5-C6 -64°; C8-C9-N10-N11 117°; N10-N11-C12-C13 -137°; C17-C18-C19-F20 -5°; S2 on C5 equatorial; N10 on C9 equatorial	2.85
5	H23-N1-S2-O3 131°; N1-S2-C5-C6 -64°; C8-C9-N10-N11 -128°; N10-N11-C12-C13 -100°; C17-C18-C19-F20 99°; S2 on C5 equatorial; N10 on C9 equatorial	4.60

CC(=O)[C@H]1NC(=O)[C@H]1CC#N:

conformer	shape	ΔE (kJ/mol)
1	C1-C2-C4-N5 160°; C6-C8-C9-C10 174°	0.00
2	C1-C2-C4-N5 18°; C6-C8-C9-C10 47°	3.42

CC(=O)[C@H]1NC(=O)[C@@H]1CC#N:

conformer	shape	ΔE (kJ/mol)
1	C1-C2-C4-N5 178°; C6-C8-C9-C10 -169°	0.00
2	C1-C2-C4-N5 24°; C6-C8-C9-C10 -56°	7.38